Computed reaction energies (isolated molecules, 298.15 K, machine-learned potential, ±0.7 kcal/mol)

| reaction | type | heat of reaction (kcal/mol) | Gibbs energy of reaction (kcal/mol) |
| --- | --- | --- | --- |
| CN=NCc1ccc(N)cc1 + O[N+](=O)[O-] -> CN=NCc1ccc(N)cc1[N+](=O)[O-] + O | nitration of the aromatic ring with nitric acid | -28.2 | -26.4 |
| COC(=O)C(N)C(N)=O + ClCl -> NC(=O)C(N)C(=O)OCCl + Cl | chlorination of a saturated carbon | -28.1 | -27.4 |
| C#CC1=CC(=O)OC1=O + Cl -> C#CC1(Cl)CC(=O)OC1=O | addition of hydrogen chloride to the C=C bond | -3.1 | 7.5 |
| CCN1CCC(S(C)(=O)=O)CC1 + C -> CC + CN1CCC(S(C)(=O)=O)CC1 | exchange of groups with methane | 3.4 | 2.6 |
| C#Cc1nc(C(N)=O)cc(C(F)(F)F)c1C=NO + O -> C#Cc1nc(C(=O)O)cc(C(F)(F)F)c1C=NO + N | hydrolysis of the C(=O)-N bond | 4.7 | 5.1 |
| CC[SiH2]CF + ClCl -> FC[SiH2]CCCl + Cl | chlorination of a saturated carbon | -29.2 | -28.3 |